**Calculated reaction enthalpies from bond strengths (isolated molecules, 298.15 K, bond dissociation enthalpies in kcal/mol, machine-learned potential, ±0.6 kcal/mol)**

CC(C)CNc1cccc(Br)c1 + CCl → CC + CC(Cl)CNc1cccc(Br)c1; broken C-C in CC(C)CNc1cccc(Br)c1 89.0, C-Cl in CCl 83.6; formed C-C in CC 90.0, C-Cl in CC(Cl)CNc1cccc(Br)c1 86.2; ΔH 172.6 - 176.2 = -3.6 kcal/mol

COC(=O)c1cncc(N(C)C)c1 + ClCl → COC(=O)Cl + CN(C)c1cncc(Cl)c1; broken C-C in COC(=O)c1cncc(N(C)C)c1 107.6, Cl-Cl in ClCl 57.8; formed C-Cl in COC(=O)Cl 86.0, C-Cl in CN(C)c1cncc(Cl)c1 96.5; ΔH 165.4 - 182.5 = -17.1 kcal/mol